## Reaction enthalpies from bond strengths, calculated (isolated molecules, 298.15 K, bond dissociation enthalpies in kJ/mol, from a machine-learned potential, ±2 kJ/mol)

CC(CO)c1ccc(C#N)cc1 + N → CC(N)CO + N#Cc1ccccc1
Broken: C-C in CC(CO)c1ccc(C#N)cc1 430.2, N-H in N 448.6
Formed: C-N in CC(N)CO 370.9, C-H in N#Cc1ccccc1 473.4
ΔH = 878.8 - 844.3 = 34.5 kJ/mol